Calculated bonds broken and formed (isolated molecules, 298.15 K, bond dissociation enthalpies in kcal/mol, machine-learned potential, ±0.6 kcal/mol):

C=CCOCc1ccncc1 + CCl -> COCc1ccncc1 + C=CCCl
Broken: O-C in C=CCOCc1ccncc1 70.8, C-Cl in CCl 83.6
Formed: O-C in COCc1ccncc1 83.8, C-Cl in C=CCCl 69.4
ΔH = 154.4 - 153.2 = 1.2 kcal/mol